## Computed reaction thermochemistry (isolated molecules, 298.15 K, from a machine-learned potential, ±0.03 eV)

reaction: reaction enthalpy (eV) | ΔG (eV)
- C[Si](C)(C)C1CCCNC1NO + ClCl (chlorine) → C[Si](C)(CCl)C1CCCNC1NO + Cl (hydrogen chloride): -1.173 | -1.119
- C[Si](C)(C)C1CCCNC1NO + ClCl (chlorine) → C[Si](C)(C)C1CCC(Cl)NC1NO + Cl (hydrogen chloride): -1.368 | -1.330
- C[Si](C)(C)C1CCCS1 + OO (hydrogen peroxide) → C[Si](C)(C)C1CCCS1=O + O (water): -2.318 | -2.233
- C[Si](C)(C)C1CCCS1 + ClCl (chlorine) → C[Si](C)(C)C1CC(Cl)CS1 + Cl (hydrogen chloride): -1.336 | -1.303
- C[Si](C)(C)C1CCNC1 + ClCl (chlorine) → C[Si](C)(C)C1(Cl)CCNC1 + Cl (hydrogen chloride): -1.462 | -1.428
- C[Si](C)(C)C1CCNC1 + ClCl (chlorine) → C[Si](C)(C)C1CCNC1Cl + Cl (hydrogen chloride): -1.644 | -1.603
- C[Si](C)(C)C1CCNC2NC21 + ClCl (chlorine) → C[Si](C)(C)C1CCNC2NC21Cl + Cl (hydrogen chloride): -1.344 | -1.306
- C[Si](C)(C)C1CCNC2NC21 + ClCl (chlorine) → C[Si](C)(C)C1CC(Cl)NC2NC21 + Cl (hydrogen chloride): -1.566 | -1.560